Calculated geometry (gas phase, Å, at the energy minimum):

15
C5H6N4
H 1.959 -1.252 0.556
C 0.019 2.725 1.473
H 1.968 0.875 1.965
C -0.368 -1.195 -1.428
N -1.756 -1.599 -1.231
C 1.249 -0.452 0.457
H -2.335 -0.770 -1.184
H -1.853 -2.062 -0.336
N -0.149 3.741 2.000
H 0.254 -2.088 -1.479
N -0.433 0.926 -0.116
C 0.174 -0.278 -0.378
N 1.302 0.669 1.241
H -0.299 -0.704 -2.398
C 0.268 1.464 0.857
SMILES: N#Cc1nc(CN)c[nH]1